Relaxed molecules, calculated positions (bohr). Atoms in no particular order

{"atoms": ["C", "H", "C", "H", "H", "H", "C", "H", "C", "H", "H", "H", "N", "H", "C", "C", "C", "C", "C", "H", "H", "N", "C", "O", "C", "C", "C", "H"],
 "positions": [[-7.445, -1.017, 2.381], [2.386, 7.111, -4.382], [-6.525, -2.6, 4.275], [-9.417, -0.498, 2.341], [6.737, 1.247, -6.983], [4.56, -2.524, 3.215], [-3.995, -3.273, 4.331], [-6.493, 1.111, -0.931], [2.584, 3.966, -1.823], [-7.786, -3.315, 5.713], [-1.992, -0.038, -0.851], [-3.25, -4.502, 5.782], [4.336, -2.264, 1.331], [1.392, 4.841, -0.409], [-2.364, -2.353, 2.482], [-5.803, -0.116, 0.549], [5.552, 1.987, -5.49], [3.585, 1.562, -1.441], [1.698, -2.39, 0.723], [5.956, -1.285, -3.099], [2.407, 1.224, 2.502], [4.597, 4.292, -5.883], [2.945, 0.12, 0.865], [0.113, -3.093, 2.693], [-3.25, -0.769, 0.58], [3.142, 5.239, -4.05], [5.11, 0.558, -3.333], [1.219, -3.211, -1.093]]}

Bonds of each atom but hydrogen, with their lengths:
C1: C3 2.634, H4 2.040, C16 2.620
C3: C1 2.634, C7 2.619, H10 2.042
C7: C3 2.619, H12 2.042, C15 2.632
C9: H14 2.046, C18 2.632, C26 2.625
N13: H6 1.915, C19 2.710, C23 2.799
C15: C7 2.632, O24 2.594, C25 2.629
C16: C1 2.620, H8 2.043, C25 2.635
C17: H5 2.045, N22 2.526, C27 2.625
C18: C9 2.632, C23 2.794, C27 2.629
C19: N13 2.710, C23 2.806, O24 2.624, H28 2.050
N22: C17 2.526, C26 2.525
C23: N13 2.799, C18 2.794, C19 2.806, H21 2.046
O24: C15 2.594, C19 2.624
C25: H11 2.041, C15 2.629, C16 2.635
C26: H2 2.046, C9 2.625, N22 2.525
C27: C17 2.625, C18 2.629, H20 2.041

Aromatic bonds: C1:C3, C1:C16, C3:C7, C7:C15, C9:C18, C9:C26, C15:C25, C16:C25, C17:N22, C17:C27, C18:C27, N22:C26

SMILES: c1ccc(O[C@@H]2N[C@H]2c2ccncc2)cc1

Atoms in the order of the SMILES: C1, C3, C7, C15, O24, C19, N13, C23, C18, C9, C26, N22, C17, C27, C25, C16

{"atoms": ["C", "O", "C", "N", "O", "C", "C", "H", "C", "H", "C", "H", "C", "C", "H", "H", "C", "C", "H", "H", "H", "N"],
 "positions": [[3.606, 0.941, 0.53], [-0.101, 5.444, -6.127], [3.668, 2.912, -1.196], [-0.109, -3.599, 4.01], [3.503, 6.691, -4.631], [-4.409, -3.85, 2.523], [1.606, -2.754, 2.55], [-7.178, -6.072, 0.129], [1.627, 3.207, -2.813], [3.444, -3.664, 2.726], [-2.603, -2.403, 4.033], [-1.973, 1.896, -4.082], [-0.498, -0.332, -0.999], [-0.448, 1.612, -2.762], [-2.567, -0.448, 3.366], [-3.237, -2.392, 5.991], [-5.874, -5.024, 1.237], [1.518, -0.67, 0.674], [5.248, 4.191, -1.319], [-2.088, -1.613, -0.962], [5.189, 0.654, 1.789], [1.68, 5.273, -4.668]]}

Bonds of each atom but hydrogen, with their lengths:
C1: C3 2.621, C18 2.641, H21 2.043
O2: N22 2.309
C3: C1 2.621, C9 2.621, H19 2.037
N4: C7 2.406, C11 2.766
O5: N22 2.310
C6: C11 2.763, C17 2.276
C7: N4 2.406, H10 2.058, C18 2.805
C9: C3 2.621, C14 2.618, N22 2.777
C11: N4 2.766, C6 2.763, H15 2.066, H16 2.058
C13: C14 2.625, C18 2.641, H20 2.042
C14: C9 2.618, H12 2.037, C13 2.625
C17: C6 2.276, H8 2.007
C18: C1 2.641, C7 2.805, C13 2.641
N22: O2 2.309, O5 2.310, C9 2.777

Double bonds: O2=N22, N4=C7
Triple bond: C6#C17
Aromatic bonds: C1:C3, C1:C18, C3:C9, C9:C14, C13:C14, C13:C18

SMILES: C#CC/N=C\c1ccc([N+](=O)[O-])cc1

Atoms in the order of the SMILES: C17, C6, C11, N4, C7, C18, C1, C3, C9, N22, O2, O5, C14, C13

{"atoms": ["H", "C", "H", "H", "C", "H", "H", "H", "C", "C", "C", "C", "H", "H", "N", "H", "O", "H", "H", "N", "C", "C", "H", "O", "H", "H", "C", "C", "C", "C", "H", "H"],
 "positions": [[3.197, -2.321, -1.481], [0.691, 1.425, 1.155], [2.049, 0.016, 6.189], [-1.938, -5.824, -10.748], [0.739, -2.94, -4.624], [-0.102, 2.869, 10.344], [1.914, -4.423, -5.379], [2.936, 3.341, 8.979], [0.939, 3.862, 8.86], [-2.933, -0.251, -4.816], [-0.811, 0.117, 3.29], [-2.195, 0.927, -2.603], [0.284, 4.859, 2.827], [-1.084, -0.381, 7.298], [5.553, 0.846, 2.135], [-4.636, 0.308, -5.791], [-0.054, 3.278, 6.453], [0.969, -4.627, -9.57], [0.743, 5.886, 9.133], [0.013, 4.094, 1.093], [-0.934, -5.241, -9.059], [1.463, -1.734, -2.394], [-3.318, 2.442, -1.823], [-2.352, -3.23, -8.016], [-0.813, -6.826, -7.746], [1.099, 5.023, -0.177], [0.095, 0.66, 5.95], [3.428, 1.071, 1.668], [-1.471, -2.195, -5.839], [0.019, 0.194, -1.36], [-2.774, 0.701, 3.062], [-0.714, -1.92, 2.995]]}

Bonds of each atom but hydrogen, with their lengths:
C2: C11 2.920, N20 2.754, C28 2.807, C30 2.880
C5: H7 2.037, C22 2.637, C29 2.630
C9: H6 2.067, H8 2.067, O17 2.668, H19 2.052
C10: C12 2.613, H16 2.040, C29 2.639
C11: C2 2.920, C27 2.862, H31 2.061, H32 2.061
C12: C10 2.613, H23 2.041, C30 2.643
N15: C28 2.187
O17: C9 2.668, C27 2.670
N20: C2 2.754, H13 1.915, H26 1.912
C21: H4 2.050, H18 2.064, O24 2.673, H25 2.062
C22: H1 2.046, C5 2.637, C30 2.621
O24: C21 2.673, C29 2.566
C27: H3 2.071, C11 2.862, H14 2.071, O17 2.670
C28: C2 2.807, N15 2.187
C29: C5 2.630, C10 2.639, O24 2.566
C30: C2 2.880, C12 2.643, C22 2.621

Triple bond: N15#C28
Aromatic bonds: C5:C22, C5:C29, C10:C12, C10:C29, C12:C30, C22:C30

SMILES: COCC[C@@](N)(C#N)c1ccc(OC)cc1

Atoms in the order of the SMILES: C9, O17, C27, C11, C2, N20, C28, N15, C30, C12, C10, C29, O24, C21, C5, C22

{"atoms": ["C", "C", "O", "H", "H", "C", "C", "H", "C", "H", "C", "H", "N", "H", "H", "H", "C", "H", "C", "O", "H", "H", "H", "H", "H", "H", "H", "H"],
 "positions": [[3.103, 0.679, -1.808], [2.025, -0.801, 0.368], [-1.24, -1.639, 3.13], [-5.012, 1.319, -1.266], [-4.524, 0.301, 4.089], [-3.753, -1.608, 4.08], [-0.17, 3.569, 2.878], [-1.121, 5.382, 3.016], [-0.804, -0.401, 0.818], [2.995, -0.322, 2.123], [-2.353, -1.432, -1.391], [6.687, -1.482, -1.782], [-4.983, -0.593, -1.324], [-1.372, -0.878, -3.122], [-0.275, 2.596, 4.691], [2.966, -2.528, -4.5], [5.725, 0.067, -2.704], [-4.998, -2.806, 2.966], [3.486, -0.561, -4.335], [-1.442, 2.191, 0.968], [1.811, 3.885, 2.397], [-5.862, -1.12, -2.935], [6.935, 1.603, -3.282], [2.333, -2.819, 0.07], [-3.625, -2.313, 6.004], [2.578, 2.655, -1.863], [3.184, 0.551, -6.02], [-2.296, -3.489, -1.263]]}

Bonds of each atom but hydrogen, with their lengths:
C1: C2 2.844, C17 2.838, C19 2.841, H26 2.045
C2: C1 2.844, C9 2.892, H10 2.062, H24 2.063
O3: C6 2.687, C9 2.659
C6: O3 2.687, H5 2.059, H18 2.056, H25 2.053
C7: H8 2.052, H15 2.060, O20 2.677, H21 2.063
C9: C2 2.892, O3 2.659, C11 2.888, O20 2.674
C11: C9 2.888, N13 2.761, H14 2.065, H28 2.062
N13: H4 1.913, C11 2.761, H22 1.909
C17: C1 2.838, H12 2.043, C19 2.840, H23 2.039
C19: C1 2.841, H16 2.041, C17 2.840, H27 2.041
O20: C7 2.677, C9 2.674

SMILES: COC(CN)(CC1CC1)OC

Atoms in the order of the SMILES: C7, O20, C9, C11, N13, C2, C1, C19, C17, O3, C6